Calculated vibrations (gas phase, harmonic)

**OCC[C@@H]1CC[C@H](c2ccccc2)C1, C13H18O**

Vibrational wavenumbers, cm⁻¹: 16, 41, 53, 73, 105, 148, 187, 239, 248, 266, 318, 368, 412, 418, 490, 516, 538, 593, 626, 644, 712, 768, 781, 819, 834, 858, 890, 922, 930, 940, 966, 976, 987, 1003, 1015, 1020, 1042, 1051, 1072, 1095, 1100, 1121, 1149, 1171, 1172, 1198, 1199, 1232, 1240, 1256, 1269, 1278, 1296, 1306, 1321, 1332, 1342, 1350, 1352, 1379, 1398, 1414, 1455, 1478, 1487, 1492, 1495, 1517, 1530, 1533, 1631, 1653, 3005, 3015, 3020, 3025, 3032, 3043, 3048, 3061, 3075, 3089, 3092, 3110, 3166, 3169, 3184, 3193, 3206, 3860
Zero-point energy: 744.8 kJ/mol
Entropy at 298.15 K (vibrations below 60 cm^-1 counted as 60): 483.0 J/(mol K)
Rotational constants (GHz): 2.238, 0.269, 0.264

**NS(=O)(=O)c1nonc1C#Cc1cccc(O)c1C(F)(F)F, C11H6F3N3O4S**

Vibrational wavenumbers, cm⁻¹: 7, 20, 21, 39, 43, 62, 93, 129, 158, 171, 217, 228, 236, 281, 296, 310, 329, 353, 365, 376, 428, 460, 471, 474, 488, 500, 505, 542, 553, 558, 570, 602, 613, 614, 622, 640, 666, 740, 752, 757, 811, 819, 904, 910, 919, 919, 1002, 1002, 1041, 1050, 1089, 1116, 1147, 1167, 1190, 1200, 1216, 1231, 1290, 1338, 1344, 1368, 1394, 1444, 1485, 1501, 1527, 1582, 1596, 1636, 1650, 2302, 3200, 3213, 3220, 3544, 3662, 3851
Zero-point energy: 455.6 kJ/mol
Entropy at 298.15 K (vibrations below 60 cm^-1 counted as 60): 600.1 J/(mol K)
Rotational constants (GHz): 0.500, 0.138, 0.113